**Bond dissociation enthalpies, computed (isolated molecules, 298.15 K, machine-learned potential, ±2 kJ/mol)**

CN(CF)C(=O)CO:

bond: radicals formed; bond dissociation enthalpy (kJ/mol)
C-N: [CH3] (methyl radical) + O=C(CO)[N]CF; 389.1
C-N: C[N]C(=O)CO + [CH2]F; 403.2
C-F: [CH2]N(C)C(=O)CO + [F] (fluorine atom); 452.8
C-N: C[N]CF + O=[C]CO; 395.6
C-C: CN([C]=O)CF + [CH2]O; 354.3
C-O: [CH2]C(=O)N(C)CF + [OH] (hydroxyl radical); 386.8
C-H: [CH2]N(CF)C(=O)CO + [H] (hydrogen atom); 399.7
C-H: CN([CH]F)C(=O)CO + [H] (hydrogen atom); 414.2
C-H: CN(CF)C(=O)[CH]O + [H] (hydrogen atom); 355.2
O-H: CN(CF)C(=O)C[O] + [H] (hydrogen atom); 456.0

Cn1cnc(C#N)c1N:

C-N: [CH3] (methyl radical) + N#CC1=C(N)[N]C=N1; 281.7
C-C: Cn1cn[c]c1N + [C]#N; 589.1
C-N: Cn1[c]c(C#N)nc1 + [NH2] (amino radical); 472.0
C-H: [CH2]n1cnc(C#N)c1N + [H] (hydrogen atom); 399.1
C-H: Cn1[c]nc(C#N)c1N + [H] (hydrogen atom); 489.6
N-H: Cn1cnc(C#N)c1[NH] + [H] (hydrogen atom); 342.6